# Vibrations of NC[C@]1(Cl)C[C@H](NO)[C@@H](B(O)O)CN1, C6H15BClN3O3 (calculated, gas phase, harmonic)

Harmonic vibrations (cm^-1): 51, 66, 88, 119, 138, 160, 194, 206, 231, 246, 266, 274, 309, 324, 338, 363, 382, 436, 468, 486, 510, 534, 542, 586, 613, 656, 756, 800, 854, 860, 894, 904, 936, 967, 993, 1026, 1032, 1039, 1068, 1100, 1123, 1141, 1151, 1168, 1183, 1210, 1224, 1235, 1271, 1290, 1305, 1331, 1353, 1368, 1376, 1404, 1408, 1427, 1437, 1443, 1480, 1493, 1501, 1511, 1517, 1653, 2971, 2981, 3005, 3016, 3064, 3079, 3118, 3154, 3451, 3515, 3543, 3574, 3605, 3835, 3850
Zero-point energy: 152.4 kcal/mol
Entropy at 298.15 K (vibrations below 60 cm^-1 counted as 60): 502.9 J/(mol K)
Rotational constants (GHz): 0.892, 0.405, 0.328